# Calculated isomers of C15H27N4P (gas phase, 298.15 K, from a machine-learned potential, ±0.3 kcal/mol)

isomer: relative enthalpy (kcal/mol)
C[P@@](CN[C@@H]1CCC[C@@H]2CCCC[C@@H]2C1)c1c[nH]nn1: 0.0
C[P@@](CN[C@@H]1CCC[C@H]2CCCC[C@@H]2C1)c1c[nH]nn1: 0.3
C[P@@](CN[C@@H]1CCC[C@@H]2CCCC[C@H]2C1)c1c[nH]nn1: 1.4
C[P@@](CN[C@H]1CCC[C@@H]2CCCC[C@@H]2C1)c1c[nH]nn1: 3.2